Proton affinities, calculated (isolated molecules, 298.15 K, machine-learned potential, ±3 kJ/mol)

**C#CCOCC(C)(C)c1c(CN)nnc2cnncc12**

| ion formed | atom | proton affinity (kJ/mol) |
| --- | --- | --- |
| C#CCOCC(C)(C)c1c(CN)[nH+]nc2cnncc12 | N | 970.0 |
| C#CCOCC(C)(C)c1c(C[NH3+])nnc2cnncc12 | N | 957.6 |
| C#CCOCC(C)(C)c1c(CN)nnc2cn[nH+]cc12 | N | 957.3 |
| C#CCOCC(C)(C)c1c(CN)nnc2c[nH+]ncc12 | N | 955.0 |
| C#CCOCC(C)(C)c1c(CN)n[nH+]c2cnncc12 | N | 930.9 |

**C#CCOc1ccc(COc2c(O)cccc2CN)cc1**

| ion formed | atom | proton affinity (kJ/mol) |
| --- | --- | --- |
| C#CCOc1ccc(COc2c(O)cccc2C[NH3+])cc1 | N | 969.0 |
| C#CCOc1ccc(COc2c([OH2+])cccc2CN)cc1 | O | 818.2 |
| C#CC[OH+]c1ccc(COc2c(O)cccc2CN)cc1 | O | 798.7 |

**C#CCOc1ccn[nH]1**

| ion formed | atom | proton affinity (kJ/mol) |
| --- | --- | --- |
| C#CCOc1cc[nH+][nH]1 | N | 923.5 |
| C#CC[OH+]c1ccn[nH]1 | O | 730.5 |

**C#CCOc1nc(CC(C(N)=O)C2(CN)CSCN2)c(CN)[nH]1**

| ion formed | atom | proton affinity (kJ/mol) |
| --- | --- | --- |
| C#CCOc1nc(CC(C(N)=O)C2(CN)CSC[NH2+]2)c(CN)[nH]1 | N | 1044.6 |
| C#CCOc1nc(CC(C(N)=O)C2(C[NH3+])CSCN2)c(CN)[nH]1 | N | 1030.4 |
| C#CCOc1[nH]c(CN)c(CC(C(N)=O)C2(CN)CSCN2)[nH+]1 | N | 1015.1 |
| C#CCOc1nc(CC(C(N)=O)C2(CN)CSCN2)c(C[NH3+])[nH]1 | N | 1001.2 |
| C#CCOc1nc(CC(C(N)=[OH+])C2(CN)CSCN2)c(CN)[nH]1 | O | 947.9 |

**C#CCOc1ncon1**

| ion formed | atom | proton affinity (kJ/mol) |
| --- | --- | --- |
| C#CCOc1nco[nH+]1 | N | 838.5 |
| C#CCOc1noc[nH+]1 | N | 837.5 |
| C#CC[OH+]c1ncon1 | O | 710.2 |

**C#CCS(=O)(=O)c1nc([Si](C)(C)CF)no1**

| ion formed | atom | proton affinity (kJ/mol) |
| --- | --- | --- |
| C#CCS(=O)(=O)c1[nH+]c([Si](C)(C)CF)no1 | N | 881.5 |
| C#CCS(=O)(=O)c1nc([Si](C)(C)CF)[nH+]o1 | N | 846.6 |
| C#CCS(=O)(=[OH+])c1nc([Si](C)(C)CF)no1 | O | 781.6 |

**C#CCSC(F)(C(=O)Oc1nnsn1)P(C)C**

| ion formed | atom | proton affinity (kJ/mol) |
| --- | --- | --- |
| C#CCSC(F)(C(=O)Oc1nnsn1)[PH+](C)C | P | 915.7 |
| C#CCSC(F)(C(=O)Oc1nsn[nH+]1)P(C)C | N | 863.0 |
| C#CCSC(F)(C(=[OH+])Oc1nnsn1)P(C)C | O | 827.7 |
| C#CCSC(F)(C(=O)Oc1nns[nH+]1)P(C)C | N | 822.6 |
| C#CC[SH+]C(F)(C(=O)Oc1nnsn1)P(C)C | S | 808.5 |
| C#CCSC(F)(C(=O)Oc1n[nH+]sn1)P(C)C | N | 799.7 |

**C#CCSC(NC1CCOC1)c1ccccc1**

| ion formed | atom | proton affinity (kJ/mol) |
| --- | --- | --- |
| C#CCSC([NH2+]C1CCOC1)c1ccccc1 | N | 978.7 |
| C#CCSC(NC1CC[OH+]C1)c1ccccc1 | O | 889.6 |